# Conformers, computed (isolated molecules, atoms numbered as in the SMILES, hydrogens last, ±0.1 kcal/mol)

## NC(=O)c1cccnc1Sc1ccc2c(c1)NCCC2

conformer,shape,ΔE (kcal/mol)
1,H21-N1-C2-O3 165°; N1-C2-C4-C5 -134°; N8-C9-S10-C11 -144°; C9-S10-C11-C12 -148°,0.00
2,H21-N1-C2-O3 177°; N1-C2-C4-C5 -149°; N8-C9-S10-C11 9°; C9-S10-C11-C12 82°,0.78
3,H21-N1-C2-O3 176°; N1-C2-C4-C5 -148°; N8-C9-S10-C11 8°; C9-S10-C11-C12 -93°,0.80
4,H21-N1-C2-O3 -4°; N1-C2-C4-C5 150°; N8-C9-S10-C11 -9°; C9-S10-C11-C12 97°,0.87
5,H21-N1-C2-O3 165°; N1-C2-C4-C5 -138°; N8-C9-S10-C11 -137°; C9-S10-C11-C12 39°,1.02

## NC(=O)c1ccnc(C(=O)[C@H](c2nnon2)[C@H]2CCO2)c1

conformer,shape,ΔE (kcal/mol)
1,H22-N1-C2-O3 166°; N1-C2-C4-C5 165°; N7-C8-C9-O10 174°; C8-C9-C11-C12 -59°; C9-C11-C12-N13 138°,0.00
2,H22-N1-C2-O3 166°; N1-C2-C4-C5 166°; N7-C8-C9-O10 -177°; C8-C9-C11-C12 -161°; C9-C11-C12-N13 -78°,0.62
3,H22-N1-C2-O3 -6°; N1-C2-C4-C5 -166°; N7-C8-C9-O10 180°; C8-C9-C11-C12 -68°; C9-C11-C12-N13 147°,0.89
4,H22-N1-C2-O3 -160°; N1-C2-C4-C5 24°; N7-C8-C9-O10 173°; C8-C9-C11-C12 -58°; C9-C11-C12-N13 137°,1.04
5,H22-N1-C2-O3 -7°; N1-C2-C4-C5 -167°; N7-C8-C9-O10 -179°; C8-C9-C11-C12 -112°; C9-C11-C12-N13 -77°,1.95

## NC(=O)c1ccnc(C(=O)[C@H](c2nnon2)[C@@H]2CCO2)c1

conformer,shape,ΔE (kcal/mol)
1,H22-N1-C2-O3 7°; N1-C2-C4-C5 163°; N7-C8-C9-O10 171°; C8-C9-C11-C12 -58°; C9-C11-C12-N13 -41°,0.00
2,H22-N1-C2-O3 165°; N1-C2-C4-C5 164°; N7-C8-C9-O10 -169°; C8-C9-C11-C12 -142°; C9-C11-C12-N13 -94°,0.57
3,H22-N1-C2-O3 169°; N1-C2-C4-C5 166°; N7-C8-C9-O10 -168°; C8-C9-C11-C12 -163°; C9-C11-C12-N13 75°,0.61
4,H22-N1-C2-O3 -5°; N1-C2-C4-C5 -168°; N7-C8-C9-O10 166°; C8-C9-C11-C12 -56°; C9-C11-C12-N13 147°,0.67
5,H22-N1-C2-O3 -9°; N1-C2-C4-C5 22°; N7-C8-C9-O10 173°; C8-C9-C11-C12 -58°; C9-C11-C12-N13 135°,0.73

## NC(=O)c1ccnc(/C=N/O)c1

conformer,shape,ΔE (kcal/mol)
1,H13-N1-C2-O3 -165°; N1-C2-C4-C5 -163°; N7-C8-C9-N10 179°; C9-N10-O11-H18 -179°,0.00
2,H13-N1-C2-O3 -161°; N1-C2-C4-C5 22°; N7-C8-C9-N10 -180°; C9-N10-O11-H18 179°,0.74
3,H13-N1-C2-O3 -162°; N1-C2-C4-C5 20°; N7-C8-C9-N10 -1°; C9-N10-O11-H18 -180°,3.82
4,H13-N1-C2-O3 9°; N1-C2-C4-C5 159°; N7-C8-C9-N10 0°; C9-N10-O11-H18 -180°,4.05

## NC(=O)c1ccnc(/C=N\O)c1

conformer,shape,ΔE (kcal/mol)
1,H13-N1-C2-O3 162°; N1-C2-C4-C5 159°; N7-C8-C9-N10 -1°; C9-N10-O11-H18 0°; hydrogen bond O11-H···N7 1.75 Å,0.00
2,H13-N1-C2-O3 8°; N1-C2-C4-C5 -21°; N7-C8-C9-N10 1°; C9-N10-O11-H18 0°; hydrogen bond O11-H···N7 1.75 Å,0.10
3,H13-N1-C2-O3 -165°; N1-C2-C4-C5 -165°; N7-C8-C9-N10 175°; C9-N10-O11-H18 -180°,0.20
4,H13-N1-C2-O3 161°; N1-C2-C4-C5 -22°; N7-C8-C9-N10 178°; C9-N10-O11-H18 180°,1.17

## NC(=O)c1ccnc(Cc2ncc(Cl)cc2CO)n1

conformer,shape,ΔE (kcal/mol)
1,H20-N1-C2-O3 -178°; N1-C2-C4-C5 -178°; N7-C8-C9-C10 69°; C8-C9-C10-N11 80°; C15-C16-C17-O18 -95°; hydrogen bond O18-H···N7 1.92 Å,0.00
2,H20-N1-C2-O3 178°; N1-C2-C4-C5 178°; N7-C8-C9-C10 -72°; C8-C9-C10-N11 -81°; C15-C16-C17-O18 95°; hydrogen bond O18-H···N7 1.93 Å,0.01
3,H20-N1-C2-O3 -1°; N1-C2-C4-C5 173°; N7-C8-C9-C10 -115°; C8-C9-C10-N11 78°; C15-C16-C17-O18 -105°; hydrogen bond N1-H···O18 2.17 Å; hydrogen bond O18-H···N19 1.85 Å,0.31
4,H20-N1-C2-O3 0°; N1-C2-C4-C5 -180°; N7-C8-C9-C10 -110°; C8-C9-C10-N11 -119°; C15-C16-C17-O18 -131°; hydrogen bond O18-H···N7 1.99 Å,1.93
5,H20-N1-C2-O3 -2°; N1-C2-C4-C5 180°; N7-C8-C9-C10 138°; C8-C9-C10-N11 -95°; C15-C16-C17-O18 49°; hydrogen bond N1-H···O18 2.13 Å,2.85